## Reaction energies (computed, isolated molecules, 298.15 K, machine-learned potential, ±3 kJ/mol)

reaction: type | ΔH (kJ/mol) | ΔG (kJ/mol)
c1ccc(-c2ncco2)cc1 + ClCl (chlorine) = Clc1cccc(-c2ncco2)c1 + Cl (hydrogen chloride): chlorination of the aromatic ring | -122 | -119
c1ccc(-c2ncco2)cc1 + O[N+](=O)[O-] (nitric acid) = O=[N+]([O-])c1cccc(-c2ncco2)c1 + O (water): nitration of the aromatic ring with nitric acid | -125 | -119
c1ccc(-c2ncco2)cc1 + ClCl (chlorine) = Clc1coc(-c2ccccc2)n1 + Cl (hydrogen chloride): chlorination of the aromatic ring | -111 | -109
c1ccc(-c2ncco2)cc1 + O[N+](=O)[O-] (nitric acid) = O=[N+]([O-])c1ccc(-c2ncco2)cc1 + O (water): nitration of the aromatic ring with nitric acid | -125 | -120